Conformers of CNc1nnc(CC[C@H]2CC[C@H]3OCOC[C@H]3C2)[nH]1, computed (gas phase, atoms numbered as in the SMILES, hydrogens last, from a machine-learned potential, ±0.4 kJ/mol):

conformer: shape, relative energy (kJ/mol)
1: C1-N2-C3-N4 7°; N5-C6-C7-C8 -114°; C6-C7-C8-C9 64°; C7-C8-C9-C10 161°; C8 on C9 equatorial; O13 on C12 axial; C16 on C17 equatorial; C11 on C12 equatorial; C18 on C17 axial, 0.00
2: C1-N2-C3-N4 -132°; N5-C6-C7-C8 -110°; C6-C7-C8-C9 53°; C7-C8-C9-C10 60°; C8 on C9 equatorial; O13 on C12 axial; C16 on C17 equatorial; C11 on C12 equatorial; C18 on C17 axial, 1.89
3: C1-N2-C3-N4 -6°; N5-C6-C7-C8 124°; C6-C7-C8-C9 -70°; C7-C8-C9-C10 70°; C8 on C9 equatorial; O13 on C12 axial; C16 on C17 equatorial; C11 on C12 equatorial; C18 on C17 axial, 3.38
4: C1-N2-C3-N4 -5°; N5-C6-C7-C8 -108°; C6-C7-C8-C9 176°; C7-C8-C9-C10 66°; C8 on C9 equatorial; O13 on C12 axial; C16 on C17 equatorial; C11 on C12 equatorial; C18 on C17 axial, 4.01
5: C1-N2-C3-N4 135°; N5-C6-C7-C8 -115°; C6-C7-C8-C9 -175°; C7-C8-C9-C10 173°; C8 on C9 equatorial; O13 on C12 axial; C16 on C17 equatorial; C11 on C12 equatorial; C18 on C17 axial, 8.24